Geometry (computed, gas phase, Å, at the energy minimum)

CN[C@@]1(OC[C@@H]2CCCCC[C@@H]3N[C@H]4CCC[C@@H]4C[C@H]23)C[C@@H]1OC, C20H36N2O2:

60
CN[C@@]1(OC[C@@H]2CCCCC[C@@H]3N[C@H]4CCC[C@@H]4C[C@H]23)C[C@@H]1OC
H 1.2822 -3.9513 -2.1640
H -0.9927 -0.1091 -1.7259
C -0.1544 -1.7884 -3.3981
H 0.9142 -5.1948 -3.3882
H 2.1155 -2.4006 -4.6442
H -0.9383 0.1081 2.7533
C -0.6702 -3.1661 -3.6953
H 0.8324 5.0418 2.2599
H 2.4565 -1.0134 -3.6068
H 1.3419 -0.8810 0.0275
H 1.5322 -2.9576 2.9049
C 1.1030 -2.0740 2.4269
C -0.6487 -1.4684 0.5976
C 0.5569 -4.7035 -2.4784
C -0.0690 4.6128 2.7046
H 0.4362 -5.4472 -1.6959
H 1.1115 1.4956 -0.0008
H 0.6843 0.4175 -1.9864
C -0.7086 3.1378 0.9489
C 0.0196 -2.5441 1.4611
H -1.1780 -1.9901 -0.2012
C -1.6334 -2.0207 -3.5476
H -0.0229 4.7948 3.7763
C 0.6694 -1.1132 3.5288
N 0.4939 -1.1119 -4.4642
H 2.3475 -0.8096 -5.3683
H -2.7188 3.5724 1.5635
C 1.9326 -1.3348 -4.5111
H 1.5416 -0.9142 4.1572
H -0.7534 -3.0804 2.0182
H -0.4694 -3.5466 -4.6921
H 1.8124 2.8296 1.9251
H -2.1321 -1.6399 -4.4249
O -0.7141 -4.1153 -2.6885
C -1.3388 5.2012 2.0387
H 0.0447 3.6049 0.2985
C 0.3739 0.9359 0.5919
O 0.3478 -1.6238 -2.1063
C 0.3308 -0.4671 -0.0404
C 0.0885 0.2346 3.0915
H -2.2024 -2.0409 -2.6293
C 0.9246 0.9910 2.0427
H 0.2751 -0.1246 -4.4502
H 0.4727 -3.2737 0.7845
H -2.2384 4.4931 0.1448
C -0.9429 1.7198 0.4651
H -1.4091 -0.9375 1.1675
C -0.1321 3.1329 2.3594
C -1.8824 4.0957 1.0942
C 0.0559 -0.3593 -1.5327
H -1.2899 1.7156 -0.5704
H -0.8750 2.6572 3.0113
H 1.9271 0.5552 2.0278
N 1.1042 2.3845 2.5021
H 1.9236 -1.6267 1.8618
H -0.0624 -1.6112 4.1707
H -1.7332 1.2570 1.0642
H 0.0399 0.8689 3.9774
H -2.0831 5.4789 2.7828
H -1.0983 6.1042 1.4802

Rotational constants (GHz): 0.386, 0.125, 0.105

CN[C@@]1(OC[C@@H]2CCCCC[C@H]3N[C@@H]4CCC[C@H]4C[C@H]23)C[C@H]1OC, C20H36N2O2:

60
CN[C@@]1(OC[C@@H]2CCCCC[C@H]3N[C@@H]4CCC[C@H]4C[C@H]23)C[C@H]1OC
H -2.3697 -3.4911 2.5379
H -2.8280 -1.3977 3.5311
H -1.1119 3.1655 -3.6145
H -3.5314 3.2008 -0.7114
H 0.9041 -1.9629 2.2471
C -2.1631 -1.3690 2.6659
H 6.0176 -2.3028 1.1640
C 1.9759 -0.3193 0.4483
O -3.3991 4.1592 -2.5767
H -0.2276 -0.6356 3.2783
C -1.5540 -2.7642 2.5311
H 4.9994 -0.1573 0.9746
C 5.2821 -2.2640 0.3624
N -1.3088 2.2775 -3.1768
C -3.8352 5.4451 -2.1814
C 0.6538 -1.0972 0.2860
C -2.2749 1.5225 -3.9734
H -3.2483 2.0153 -4.0403
H 4.4562 -0.5187 -0.6557
H 1.3088 -3.9331 0.2002
H -0.0267 1.2671 1.7975
H 1.8631 0.4658 1.1991
C 4.2072 -3.3591 0.5508
H -1.8736 1.3807 -4.9742
H 5.8267 -2.3973 -0.5710
H 4.1758 -3.7036 1.5848
H 3.1311 -1.3809 1.9303
C 3.1108 -1.2618 0.8412
C 0.6516 -2.3066 1.2417
H -1.2434 -2.9194 0.3894
H -4.2176 5.9405 -3.0689
H -1.5318 0.4639 3.6088
C -2.8456 3.4596 -1.5114
O -1.7905 1.3471 -1.0657
H -1.4558 -0.8187 0.1022
C -0.6776 -3.0636 1.3147
H 2.7888 -2.5292 -0.8306
C -1.7572 2.4972 -1.8423
N 1.7077 -3.2683 0.8511
C -1.1500 -0.2312 2.8588
H -0.4351 -4.1278 1.3655
H -0.9191 4.5508 -1.7219
H -0.9602 -2.9656 3.4282
H -3.0093 6.0264 -1.7637
H 2.2236 0.1781 -0.4934
H -4.6303 5.3757 -1.4348
H -2.8032 -1.1543 1.8058
H -1.1141 3.7086 -0.1020
C -0.4978 0.7869 -0.8528
C -0.8577 0.5840 1.5989
H 0.2122 1.5923 -0.6343
C 2.8899 -2.6487 0.2601
C 4.5170 -0.9160 0.3598
H 4.3739 -4.2292 -0.0832
C -0.5848 -0.1914 0.3106
H -0.1624 0.2847 -1.7635
H -2.4116 0.5430 -3.5199
H -1.7257 1.2153 1.3957
C -1.4015 3.7758 -1.1411
H 0.6573 -1.5439 -0.7169

Rotational constants (GHz): 0.372, 0.112, 0.097

CC(C)(C)C/N=C/CCl, C7H14ClN:

23
CC(C)(C)C/N=C/CCl
H -2.6691 -1.1311 0.1152
H -0.0999 2.2076 1.5017
H -1.0014 0.9949 -1.3988
H -2.4187 -1.0232 -1.6316
C 0.7405 1.9912 0.8334
C 0.3185 -1.3462 -1.6084
Cl 2.5295 2.1750 2.8251
H 0.9589 -1.0883 1.0418
H -0.6835 -1.0878 1.6918
H -0.0630 -2.5170 0.8614
H 2.8164 2.2978 0.4812
H -0.0617 -0.9936 -2.5687
N 0.6393 1.2281 -0.1712
H 1.9724 3.7182 1.1561
C -2.0048 -1.4171 -0.7019
H -1.3975 0.9436 0.3305
H 1.3268 -0.9577 -1.4783
C 2.0453 2.6339 1.1646
C -0.6612 0.6351 -0.4246
H -2.0030 -2.5056 -0.7689
C -0.0609 -1.4264 0.8609
C -0.5898 -0.8960 -0.4682
H 0.3668 -2.4353 -1.6434

Rotational constants (GHz): 2.935, 0.539, 0.516

CP(C)[C@@H]1C(=O)NC(=O)[C@@H]1CO, C7H12NO3P:

24
CP(C)[C@@H]1C(=O)NC(=O)[C@@H]1CO
H -1.4709 1.1722 -3.2733
H -1.3945 -0.5842 -3.1682
H 2.8282 -0.6576 2.2345
C 0.8520 -1.0919 0.7197
H -2.3706 0.3220 -1.9918
C 2.2522 -0.5778 0.4007
H 2.5952 -0.9945 -0.5437
H -0.3296 2.8414 -1.2156
C -1.4550 0.3310 -2.5805
H 0.9493 -2.1570 0.9478
C -0.2764 -0.8881 -0.3096
O 0.9315 -0.1309 2.9703
C 0.3092 -0.4463 1.9815
O 3.1672 -0.9834 1.3929
C -1.4971 -0.6013 0.5336
N -1.0454 -0.2757 1.8079
H -1.4325 1.9268 -0.1760
H -1.6568 0.0663 2.5322
H 0.2815 2.1177 0.2657
O -2.6571 -0.5898 0.2036
H 2.2409 0.5118 0.2924
C -0.4132 1.9737 -0.5618
H -0.4545 -1.7743 -0.9176
P 0.0465 0.4898 -1.5449

Rotational constants (GHz): 1.220, 0.671, 0.526